**Bonds broken and formed, calculated (isolated molecules, 298.15 K, bond dissociation enthalpies in kJ/mol, from a machine-learned potential, ±2 kJ/mol)**

C#CCC(Cl)CCS + O -> C#CCC(Cl)CCO + S: ΔH 35 kJ/mol
  broken: C-S in C#CCC(Cl)CCS 315, O-H in O 496
  formed: C-O in C#CCC(Cl)CCO 396, S-H in S 380